Relaxed molecules: calculated positions (Å); atoms in no particular order

16
C7H8O
H 3.865 0.935 -1.936
O -2.126 -2.480 1.075
H -1.563 -1.487 2.865
C 0.816 0.787 -0.934
C -2.339 -1.524 2.110
C -0.469 0.287 -0.580
C 3.203 1.746 -1.637
C -0.680 -0.606 0.398
H 3.666 2.272 -0.804
H 0.149 -1.007 0.967
H -2.837 -0.716 0.133
C 1.895 1.227 -1.256
H -3.358 -1.451 2.468
C -2.023 -1.085 0.747
H -1.314 0.664 -1.145
H 3.115 2.439 -2.471

SMILES: CC#C/C=C/[C@@H]1CO1

22
C10H11N
H -0.299 -1.386 0.089
C -0.877 -3.782 -0.172
C 0.409 1.066 1.127
H -0.032 0.458 -0.924
C 0.237 -0.107 1.775
H -1.603 -4.187 1.734
N -1.025 -3.718 -1.317
C 0.440 2.496 -0.863
C -0.293 -2.495 1.859
H 0.000 1.895 -2.895
H 0.723 3.340 -0.242
C 0.284 2.742 -2.281
H -0.136 -2.492 2.931
C 0.250 1.291 -0.290
H 0.756 4.800 -2.257
H 0.392 -0.124 2.848
C -0.681 -3.825 1.276
H 0.691 1.932 1.714
C -0.138 -1.363 1.160
H 0.346 4.086 -3.912
C 0.473 3.940 -2.850
H 0.085 -4.572 1.492

SMILES: C=C/C=C/C=C\C=C\CC#N

22
C7H11NO3
H -1.508 -1.003 4.781
C 0.773 0.747 -2.211
N 0.002 -1.436 -2.982
H -0.307 -1.961 -3.787
H -0.666 -1.609 -2.244
O 0.808 1.304 0.082
O -0.972 0.147 -0.652
C 0.448 -0.025 2.084
H -1.352 -1.793 3.118
C 0.254 1.289 1.384
C -1.064 -1.003 3.796
H 1.778 0.339 -2.093
O -0.202 2.288 1.832
C 0.017 -0.007 -3.287
H -0.983 0.425 -3.393
C 0.087 0.673 -0.878
H 0.066 0.732 4.118
H 0.068 -0.816 1.439
C -0.198 -0.061 3.431
H 0.881 1.803 -2.463
H 1.531 -0.167 2.158
H 0.538 0.135 -4.233

SMILES: C=CCC(=O)OC(=O)CCN